## Computed electron affinities of radicals (isolated molecules, 298.15 K, from a machine-learned potential, ±2 kJ/mol)

radical,anion,electron affinity (kJ/mol)
COC(CC[O])(Cc1ccc(C#N)cc1)OC,COC(CC[O-])(Cc1ccc(C#N)cc1)OC,245
O=C[CH]NS(=O)(=O)Cc1ccccc1,O=C[CH-]NS(=O)(=O)Cc1ccccc1,221
O=CC[N]S(=O)(=O)Cc1ccccc1,O=CC[N-]S(=O)(=O)Cc1ccccc1,335
O=CCNS(=O)(=O)[CH]c1ccccc1,O=CCNS(=O)(=O)[CH-]c1ccccc1,229
CCc1cccc(C([O])=O)c1C(F)(F)F,CCc1cccc(C(=O)[O-])c1C(F)(F)F,367